**Geometry, computed (isolated molecules, Å, at the energy minimum)**

**CC(C)(C)[C@H](O)CCF, C7H15FO**

Rotational constants (GHz): 2.501, 0.941, 0.882

24
CC(C)(C)[C@H](O)CCF C7H15FO
H -1.831 -0.214 0.876
H 2.395 -1.489 -1.173
H 2.463 0.262 -1.052
C 0.696 -0.636 -0.141
C 1.343 -0.640 1.241
F -3.020 1.420 -0.750
H 1.359 -0.508 -2.209
C 1.790 -0.582 -1.208
H 0.608 -0.814 2.027
H -0.858 -2.059 0.432
H 2.089 -1.434 1.305
H 1.838 0.311 1.437
C -0.224 0.588 -0.322
H -1.817 2.743 0.167
H -0.835 0.997 1.685
H -3.033 1.937 1.189
H 1.030 1.889 -1.070
C -0.111 -1.917 -0.348
C -2.308 1.799 0.389
H -0.706 0.493 -1.302
O 0.506 1.815 -0.272
H -0.623 -1.908 -1.312
C -1.304 0.728 0.736
H 0.553 -2.782 -0.328

**CO[C@H]1CCC[C@@H](C#N)C1, C8H13NO**

Rotational constants (GHz): 2.010, 0.893, 0.652

23
CO[C@H]1CCC[C@@H](C#N)C1 C8H13NO
C -0.936 -0.088 -0.012
H 0.838 0.404 -2.934
H 1.438 -1.466 0.256
H -2.924 -1.252 1.248
H 2.739 -0.212 -1.428
C 1.819 0.214 -1.027
O -2.136 0.493 0.458
C 0.229 0.179 0.937
H -0.598 1.583 -1.282
C -0.657 0.497 -1.383
H -1.076 -1.175 -0.106
C 2.648 -0.133 1.273
H 0.549 -1.124 -2.127
C 0.645 -0.047 -1.961
H 0.325 1.259 1.072
N 3.525 0.081 1.996
H 0.045 -0.261 1.916
H -1.498 0.277 -2.040
C 1.532 -0.381 0.356
H -3.663 0.282 1.756
H -2.097 -0.204 2.423
H 1.978 1.289 -0.918
C -2.724 -0.213 1.528